## Conformers of CC(=O)COC(=O)OCC(N)=O (calculated, isolated molecules, atoms numbered as in the SMILES, hydrogens last, from a machine-learned potential, ±0.1 kcal/mol)

conformer	shape	relative energy (kcal/mol)
1	C1-C2-C4-O5 -180°; C2-C4-O5-C6 -68°; C4-O5-C6-O7 -17°; O5-C6-O8-C9 -177°; C6-O8-C9-C10 83°; hydrogen bond N11-H···O3 2.22 Å	0.00
2	C1-C2-C4-O5 -176°; C2-C4-O5-C6 72°; C4-O5-C6-O7 9°; O5-C6-O8-C9 -179°; C6-O8-C9-C10 -174°	1.85
3	C1-C2-C4-O5 -2°; C2-C4-O5-C6 -80°; C4-O5-C6-O7 1°; O5-C6-O8-C9 -179°; C6-O8-C9-C10 179°	2.53
4	C1-C2-C4-O5 -171°; C2-C4-O5-C6 -74°; C4-O5-C6-O7 176°; O5-C6-O8-C9 -180°; C6-O8-C9-C10 -86°; hydrogen bond N11-H···O3 2.03 Å	2.84
5	C1-C2-C4-O5 -175°; C2-C4-O5-C6 -72°; C4-O5-C6-O7 176°; O5-C6-O8-C9 -180°; C6-O8-C9-C10 -87°; hydrogen bond N11-H···O3 2.03 Å	2.88